Reaction energies, computed (isolated molecules, 298.15 K, ±0.7 kcal/mol)

reaction: ΔH (kcal/mol); ΔG (kcal/mol)
- O=C1OC(Cl)(c2ccccc2)CC1F + hydrogen chloride (Cl) = O=C1OC(c2ccccc2)CC1F + chlorine (ClCl): 30.5; 29.5
- O=C1OC(c2ccc(Cl)cc2)CC1F + hydrogen chloride (Cl) = O=C1OC(c2ccccc2)CC1F + chlorine (ClCl): 28.9; 28.3
- O=C1OC(c2cccc(Cl)c2)CC1F + hydrogen chloride (Cl) = O=C1OC(c2ccccc2)CC1F + chlorine (ClCl): 28.9; 28.2
- O=C1OC(c2ccccc2)C(Cl)C1F + hydrogen chloride (Cl) = O=C1OC(c2ccccc2)CC1F + chlorine (ClCl): 27.3; 26.5
- ethane (CC) + CC1CC(OC=O)C(=O)O1 = CC(=O)OC1CC(C)OC1=O + methane (C): -10.5; -10.4
- acetic acid (CC(=O)O) + CC1CC(O)C(=O)O1 = CC(=O)OC1CC(C)OC1=O + water (O): -0.5; 0.7
- CC1CC(OC(=O)CCl)C(=O)O1 + hydrogen chloride (Cl) = CC(=O)OC1CC(C)OC1=O + chlorine (ClCl): 22.6; 21.6
- CC(=O)OC1(Cl)CC(C)OC1=O + hydrogen chloride (Cl) = CC(=O)OC1CC(C)OC1=O + chlorine (ClCl): 27.0; 25.7
- COC(=O)CC(=O)CC(F)(F)F + hydrogen ([H][H]) = COC(=O)CC(O)CC(F)(F)F: -19.7; -10.7
- COC(=O)CC=CC(F)(F)F + water (O) = COC(=O)CC(O)CC(F)(F)F: -15.5; -3.4
- COC(=O)C=CCC(F)(F)F + water (O) = COC(=O)CC(O)CC(F)(F)F: -11.9; 0.0
- O=C(CC(O)CC(F)(F)F)OCCl + hydrogen chloride (Cl) = COC(=O)CC(O)CC(F)(F)F + chlorine (ClCl): 25.8; 24.8